Electron affinities of radicals (calculated, gas phase, 298.15 K, ±0.02 eV)

radical	anion	electron affinity (eV)
[O]CCOc1cccc(F)c1	[O-]CCOc1cccc(F)c1	2.423
[O]CCOc1cccc(Cl)c1	[O-]CCOc1cccc(Cl)c1	2.475
OCCOc1cccc([S])c1	OCCOc1cccc([S-])c1	2.502
[O]CCOc1cccc(S)c1	[O-]CCOc1cccc(S)c1	2.516